Relaxed molecules, calculated positions (nm). Atoms in no particular order

{"atoms": ["C", "O", "H", "H", "H", "C", "C", "O", "H", "C", "H", "N", "C", "C", "C", "H", "H", "H", "C", "O", "H"],
 "positions": [[0.1725, -0.0683, 0.0049], [0.0392, -0.0724, 0.0585], [-0.2894, 0.2033, 0.0918], [-0.2716, 0.0014, -0.137], [0.2245, -0.2408, 0.1205], [0.5125, -0.1413, 0.019], [-0.2859, 0.1786, -0.0142], [-0.1709, -0.0273, 0.0416], [-0.197, 0.2238, -0.0578], [0.2607, -0.139, 0.1059], [0.2029, 0.0353, -0.009], [-0.4991, 0.2733, -0.1326], [-0.0524, -0.0155, -0.0191], [-0.2807, 0.0273, -0.0319], [0.3993, -0.1414, 0.06], [0.2542, -0.088, 0.202], [0.1744, -0.1182, -0.0917], [0.6127, -0.1417, -0.016], [-0.4044, 0.2333, -0.0799], [-0.0325, 0.0374, -0.1252], [-0.369, -0.0196, 0.0104]]}

Bonds of each atom but hydrogen, with their lengths:
C1: O2 0.1437, C10 0.1516, H11 0.1089, H17 0.1087
O2: C1 0.1437, C13 0.1329
C6: C15 0.1204, H18 0.1061
C7: H3 0.1089, H9 0.1088, C14 0.1524, C19 0.1461
O8: C13 0.1337, C14 0.1430
C10: C1 0.1516, H5 0.1090, C15 0.1460, H16 0.1090
N12: C19 0.1155
C13: O2 0.1329, O8 0.1337, O20 0.1202
C14: H4 0.1086, C7 0.1524, O8 0.1430, H21 0.1086
C15: C6 0.1204, C10 0.1460
C19: C7 0.1461, N12 0.1155
O20: C13 0.1202

Double bond: C13=O20
Triple bonds: C6#C15, N12#C19

SMILES: C#CCCOC(=O)OCCC#N

Atoms in the order of the SMILES: C6, C15, C10, C1, O2, C13, O20, O8, C14, C7, C19, N12


{"atoms": ["H", "O", "C", "C", "H", "H", "C", "Cl", "C", "Cl", "H", "H", "H", "C"],
 "positions": [[0.0029, 0.1947, -0.1806], [-0.1216, -0.2454, -0.0645], [0.0969, 0.1751, -0.13], [-0.048, -0.0935, 0.1057], [-0.1235, 0.0363, -0.0541], [0.1703, 0.0482, 0.0337], [0.0815, 0.0726, -0.0235], [-0.1603, -0.0413, 0.2362], [-0.0342, 0.0119, 0.002], [0.1525, 0.3305, -0.0597], [0.1723, 0.1466, -0.2028], [-0.1308, -0.2979, 0.1301], [0.0472, -0.114, 0.1548], [-0.1051, -0.224, 0.0526]]}

Bonds of each atom but hydrogen, with their lengths:
O2: C14 0.1202
C3: H1 0.1085, C7 0.1486, Cl10 0.1794, H11 0.1086
C4: Cl8 0.1799, C9 0.1485, H13 0.1091, C14 0.1520
C7: C3 0.1486, H6 0.1084, C9 0.1331
Cl8: C4 0.1799
C9: C4 0.1485, H5 0.1082, C7 0.1331
Cl10: C3 0.1794
C14: O2 0.1202, C4 0.1520, H12 0.1101

Double bonds: O2=C14, C7=C9

SMILES: O=C[C@H](Cl)/C=C/CCl

Atoms in the order of the SMILES: O2, C14, C4, Cl8, C9, C7, C3, Cl10


{"atoms": ["C", "H", "C", "C", "H", "H", "C", "N", "H", "H", "C", "H", "N", "H", "C", "C", "C", "C", "H", "H", "O", "C", "H", "C", "H", "C", "H"],
 "positions": [[-0.2043, -0.2311, 0.186], [-0.3055, -0.046, 0.2293], [-0.1789, 0.16, -0.042], [0.054, 0.2317, -0.0638], [0.26, 0.2897, -0.0747], [0.1798, -0.1294, -0.109], [-0.0378, 0.1264, -0.0649], [-0.2753, 0.0846, -0.0069], [-0.2894, -0.2868, 0.1474], [0.444, 0.135, -0.0773], [0.1453, -0.0275, -0.0968], [-0.1944, -0.2525, 0.2923], [0.0134, -0.3132, 0.0658], [-0.1363, -0.0245, 0.1888], [0.19, 0.2073, -0.0772], [-0.2662, -0.0512, 0.021], [-0.0837, -0.2791, 0.1185], [0.0095, -0.0039, -0.0836], [-0.2033, 0.2654, -0.0538], [0.0185, 0.3331, -0.0506], [-0.3002, -0.1374, -0.0569], [-0.2258, -0.0817, 0.1641], [-0.0586, -0.0874, -0.0902], [0.3844, 0.0497, -0.1091], [0.414, -0.037, -0.0503], [0.2377, 0.0772, -0.0933], [0.4087, 0.0286, -0.2132]]}

Bonds of each atom but hydrogen, with their lengths:
C1: H9 0.1088, H12 0.1089, C17 0.1463, C22 0.1525
C3: C7 0.1468, N8 0.1273, H19 0.1088
C4: C7 0.1397, C15 0.1388, H20 0.1082
C7: C3 0.1468, C4 0.1397, C18 0.1399
N8: C3 0.1273, C16 0.1389
C11: H6 0.1083, C18 0.1385, C26 0.1397
N13: C17 0.1156
C15: C4 0.1388, H5 0.1081, C26 0.1395
C16: N8 0.1389, O21 0.1211, C22 0.1518
C17: C1 0.1463, N13 0.1156
C18: C7 0.1399, C11 0.1385, H23 0.1080
O21: C16 0.1211
C22: C1 0.1525, H2 0.1090, H14 0.1091, C16 0.1518
C24: H10 0.1088, H25 0.1089, C26 0.1501, H27 0.1090
C26: C11 0.1397, C15 0.1395, C24 0.1501

Double bonds: C3=N8, C16=O21
Triple bond: N13#C17
Aromatic bonds: C4:C7, C4:C15, C7:C18, C11:C18, C11:C26, C15:C26

SMILES: Cc1ccc(/C=N\C(=O)CCC#N)cc1

Atoms in the order of the SMILES: C24, C26, C15, C4, C7, C3, N8, C16, O21, C22, C1, C17, N13, C18, C11


{"atoms": ["H", "H", "C", "H", "H", "H", "N", "C", "C", "P", "H", "H", "C", "H", "C", "H", "H", "H", "H", "H", "H", "C", "O", "C"],
 "positions": [[-0.3648, -0.1313, -0.0181], [-0.0467, 0.0032, -0.1557], [-0.0618, 0.0357, -0.0523], [-0.231, 0.0518, 0.0864], [0.0242, 0.0093, 0.1428], [-0.2385, -0.1495, -0.1482], [-0.0287, 0.181, -0.0445], [-0.3103, 0.0589, -0.1201], [-0.2077, 0.0257, -0.0158], [0.2017, -0.0641, -0.0108], [-0.4008, 0.1083, -0.0885], [-0.2735, 0.0887, -0.2173], [0.2614, -0.1567, 0.1362], [0.2156, -0.2555, 0.1386], [0.0271, -0.0401, 0.0452], [0.3828, 0.0917, 0.0226], [0.3693, -0.1699, 0.1294], [-0.0151, -0.1401, 0.0579], [0.2381, -0.1043, 0.2292], [0.2425, 0.1746, -0.0437], [0.2468, 0.1336, 0.1288], [0.2744, 0.0999, 0.0287], [-0.0156, 0.2333, -0.1526], [-0.2889, -0.084, -0.0786]]}

Bonds of each atom but hydrogen, with their lengths:
C3: H2 0.1094, N7 0.1492, C9 0.1507, C15 0.1522
N7: C3 0.1492, O23 0.1208
C8: C9 0.1500, H11 0.1078, H12 0.1081, C24 0.1503
C9: C3 0.1507, H4 0.1080, C8 0.1500, C24 0.1502
P10: C13 0.1837, C15 0.1849, C22 0.1837
C13: P10 0.1837, H14 0.1089, H17 0.1089, H19 0.1093
C15: C3 0.1522, H5 0.1094, P10 0.1849, H18 0.1093
C22: P10 0.1837, H16 0.1089, H20 0.1088, H21 0.1092
O23: N7 0.1208
C24: H1 0.1080, H6 0.1080, C8 0.1503, C9 0.1502

Double bond: N7=O23

SMILES: CP(C)C[C@H](N=O)C1CC1

Atoms in the order of the SMILES: C22, P10, C13, C15, C3, N7, O23, C9, C8, C24


{"atoms": ["C", "C", "H", "C", "H", "H", "H", "H", "O", "H", "F", "C", "H", "C", "H", "H", "C"],
 "positions": [[-0.0258, 0.0652, -0.2479], [-0.0045, -0.1861, 0.2009], [0.0345, -0.2854, 0.2176], [-0.0641, 0.048, -0.103], [0.181, -0.1035, 0.1492], [-0.001, 0.1686, -0.2705], [-0.093, -0.0553, -0.0828], [-0.1105, -0.1708, 0.2165], [0.1507, 0.1363, -0.0497], [0.0858, 0.1258, 0.1951], [-0.1335, 0.0283, -0.3274], [0.0479, 0.0862, -0.0095], [0.0588, 0.0021, -0.2744], [0.0751, -0.0859, 0.164], [-0.0779, 0.063, 0.1638], [-0.1511, 0.1097, -0.0794], [0.0275, 0.0541, 0.1374]]}

Bonds of each atom but hydrogen, with their lengths:
C1: C4 0.1509, H6 0.1087, F11 0.1389, H13 0.1088
C2: H3 0.1080, H8 0.1082, C14 0.1332
C4: C1 0.1509, H7 0.1092, C12 0.1508, H16 0.1092
O9: C12 0.1212
F11: C1 0.1389
C12: C4 0.1508, O9 0.1212, C17 0.1517
C14: C2 0.1332, H5 0.1084, C17 0.1502
C17: H10 0.1089, C12 0.1517, C14 0.1502, H15 0.1090

Double bonds: C2=C14, O9=C12

SMILES: C=CCC(=O)CCF

Atoms in the order of the SMILES: C2, C14, C17, C12, O9, C4, C1, F11


{"atoms": ["C", "H", "C", "C", "C", "C", "H", "O", "C", "C", "H", "H", "C", "H", "S", "H"],
 "positions": [[-0.0394, -0.1594, 0.0012], [-0.0214, -0.2477, -0.0598], [-0.0319, 0.1849, -0.1542], [0.0871, 0.1479, -0.2098], [-0.0137, -0.0326, -0.074], [0.0492, -0.1709, 0.1239], [-0.1832, 0.0897, -0.0228], [0.1284, -0.2611, 0.1393], [0.0166, 0.0211, 0.3055], [0.0332, -0.0658, 0.2236], [0.0038, 0.0971, 0.3786], [-0.0768, 0.2819, -0.1688], [-0.0896, 0.0811, -0.0759], [-0.1434, -0.1597, 0.0341], [0.1294, -0.0124, -0.1674], [0.1518, 0.2058, -0.2735]]}

Bonds of each atom but hydrogen, with their lengths:
C1: H2 0.1088, C5 0.1496, C6 0.1518, H14 0.1091
C3: C4 0.1365, H12 0.1079, C13 0.1422
C4: C3 0.1365, S15 0.1711, H16 0.1077
C5: C1 0.1496, C13 0.1367, S15 0.1721
C6: C1 0.1518, O8 0.1210, C10 0.1457
O8: C6 0.1210
C9: C10 0.1206, H11 0.1062
C10: C6 0.1457, C9 0.1206
C13: C3 0.1422, C5 0.1367, H7 0.1080
S15: C4 0.1711, C5 0.1721

Double bond: C6=O8
Triple bond: C9#C10
Aromatic bonds: C3:C4, C3:C13, C4:S15, C5:C13, C5:S15

SMILES: C#CC(=O)Cc1cccs1

Atoms in the order of the SMILES: C9, C10, C6, O8, C1, C5, C13, C3, C4, S15


{"atoms": ["C", "C", "H", "C", "C", "H", "H", "C", "H", "H", "C", "C", "H", "H", "H", "C", "H", "O", "C", "H", "C", "N", "H", "O"],
 "positions": [[-0.1928, -0.0237, 0.2264], [0.2165, 0.0546, -0.2027], [0.3116, 0.2451, -0.1748], [-0.0018, 0.0285, -0.1015], [0.1042, -0.0228, -0.1763], [-0.1783, -0.2263, 0.0532], [0.016, -0.0188, 0.1691], [-0.0939, -0.1579, 0.0422], [-0.0745, 0.1993, 0.0056], [0.2977, 0.0135, -0.2612], [-0.1213, -0.0577, -0.0704], [0.1192, 0.2368, -0.0797], [-0.1494, -0.1147, -0.1592], [-0.0061, -0.2179, 0.0178], [-0.2638, -0.0912, 0.2773], [0.0069, 0.159, -0.0534], [0.0984, -0.1239, -0.2147], [0.0867, -0.2142, 0.2852], [-0.0666, -0.0895, 0.1772], [-0.2064, 0.0053, -0.0445], [0.2243, 0.1848, -0.1544], [-0.0322, -0.1988, 0.2722], [0.1245, 0.338, -0.042], [-0.2184, 0.0928, 0.2088]]}

Bonds of each atom but hydrogen, with their lengths:
C1: H15 0.1104, C19 0.1506, O24 0.1206
C2: C5 0.1389, H10 0.1082, C21 0.1391
C4: C5 0.1395, C11 0.1506, C16 0.1394
C5: C2 0.1389, C4 0.1395, H17 0.1083
C8: H6 0.1092, C11 0.1532, H14 0.1091, C19 0.1538
C11: C4 0.1506, C8 0.1532, H13 0.1092, H20 0.1090
C12: C16 0.1391, C21 0.1390, H23 0.1081
C16: C4 0.1394, H9 0.1083, C12 0.1391
O18: N22 0.1206
C19: C1 0.1506, H7 0.1090, C8 0.1538, N22 0.1488
C21: C2 0.1391, H3 0.1080, C12 0.1390
N22: O18 0.1206, C19 0.1488
O24: C1 0.1206

Double bonds: C1=O24, O18=N22
Aromatic bonds: C2:C5, C2:C21, C4:C5, C4:C16, C12:C16, C12:C21

SMILES: O=C[C@H](CCc1ccccc1)N=O

Atoms in the order of the SMILES: O24, C1, C19, C8, C11, C4, C16, C12, C21, C2, C5, N22, O18


{"atoms": ["C", "H", "O", "C", "H", "C", "O", "H", "C", "H", "C", "C", "H", "C", "H", "H", "C", "H", "H", "C", "H"],
 "positions": [[-0.1383, -0.2142, 0.001], [-0.0164, 0.1463, -0.1219], [0.0016, 0.2244, -0.0688], [0.0468, -0.0585, 0.0034], [0.0344, 0.2407, 0.2614], [0.0046, 0.2617, 0.1599], [-0.0683, 0.3757, 0.146], [-0.0891, 0.3842, 0.0523], [-0.0924, -0.268, -0.1191], [0.1378, 0.0368, 0.1733], [0.0394, 0.1834, 0.0577], [0.0917, -0.1127, -0.1168], [0.1817, -0.0735, -0.1624], [0.119, 0.0576, 0.068], [-0.2277, -0.2535, 0.0472], [-0.146, -0.3492, -0.1661], [0.0225, -0.2171, -0.1779], [0.2157, 0.0711, 0.019], [0.0586, -0.2582, -0.2712], [-0.0694, -0.1099, 0.0613], [-0.1058, -0.0671, 0.1538]]}

Bonds of each atom but hydrogen, with their lengths:
C1: C9 0.1394, H15 0.1080, C20 0.1388
O3: H2 0.0961, C11 0.1382
C4: C12 0.1393, C14 0.1512, C20 0.1396
C6: H5 0.1078, O7 0.1360, C11 0.1334
O7: C6 0.1360, H8 0.0964
C9: C1 0.1394, H16 0.1081, C17 0.1387
C11: O3 0.1382, C6 0.1334, C14 0.1492
C12: C4 0.1393, H13 0.1082, C17 0.1394
C14: C4 0.1512, H10 0.1090, C11 0.1492, H18 0.1092
C17: C9 0.1387, C12 0.1394, H19 0.1082
C20: C1 0.1388, C4 0.1396, H21 0.1082

Double bond: C6=C11
Aromatic bonds: C1:C9, C1:C20, C4:C12, C4:C20, C9:C17, C12:C17

SMILES: O/C=C(\O)Cc1ccccc1

Atoms in the order of the SMILES: O7, C6, C11, O3, C14, C4, C12, C17, C9, C1, C20